Dissociation curves (calculated, gas phase, molecules kept rigid in the shapes that they have in contact, zero with the same shapes far apart, ±0.4 kJ/mol)

**CC(=N)C1CC1 and Cc1ccccc1 (toluene), C···C**

distance (Å): energy (kJ/mol)
- 3.05: -10.7
- 3.25: -20.6
- 3.45: -22.9
- 3.65: -21.6
- 3.85: -19.0
- 4.15: -14.7
- 4.45: -10.9
- 4.95: -6.6
- 5.45: -4.0
- 6.45: -1.7
- 7.45: -0.9
- 9.45: -0.3

**c1ccsc1 (thiophene) and NC=O (formamide), C···N**

- 3.01: -10.5
- 3.21: -17.4
- 3.41: -19.0
- 3.61: -18.0
- 3.81: -16.0
- 4.11: -12.7
- 4.41: -9.7
- 4.91: -6.1
- 5.41: -4.0
- 6.41: -1.8
- 7.41: -0.9
- 9.41: -0.3

**CS[C@@H](O)Cl and CC(N)=O (acetamide), H···O**

- 1.30: -12.5
- 1.50: -44.6
- 1.70: -51.3
- 1.90: -47.7
- 2.10: -40.7
- 2.40: -29.7
- 2.70: -20.8
- 3.20: -11.2
- 3.70: -6.2
- 4.70: -2.1
- 5.70: -0.9
- 7.70: -0.3

**CC(N)(N)C#N and c1ccoc1 (furan), C···C**

- 3.07: -13.7
- 3.27: -21.7
- 3.47: -23.6
- 3.67: -22.5
- 3.87: -20.1
- 4.17: -16.0
- 4.47: -12.3
- 4.97: -7.7
- 5.47: -4.9
- 6.47: -2.1
- 7.47: -1.1
- 9.47: -0.4